**Reaction enthalpies from bond strengths, computed (isolated molecules, 298.15 K, bond dissociation enthalpies in kcal/mol, from a machine-learned potential, ±0.5 kcal/mol)**

C#CC(=O)C(=O)C(C)=O + OO → C#CO + CC(=O)C(=O)C(=O)O; broken C-C in C#CC(=O)C(=O)C(C)=O 103.5, O-O in OO 50.1; formed C-O in C#CO 122.4, C-O in CC(=O)C(=O)C(=O)O 96.9; ΔH 153.6 - 219.3 = -65.7 kcal/mol